Bond strengths (computed, gas phase, 298.15 K, machine-learned potential, ±0.4 kcal/mol)

NCC=CB(O)O:

| bond | radicals formed | bond dissociation enthalpy (kcal/mol) |
| --- | --- | --- |
| C-N | [NH2] (amino radical) + [CH2]C=CB(O)O | 72.3 |
| C-H | N[CH]C=CB(O)O + [H] (hydrogen atom) | 77.3 |
| C-C | [CH2]N + [CH]=CB(O)O | 94.3 |
| N-H | [NH]CC=CB(O)O + [H] (hydrogen atom) | 102.8 |
| C-H | NC[C]=CB(O)O + [H] (hydrogen atom) | 105.2 |
| C-H | NCC=[C]B(O)O + [H] (hydrogen atom) | 107.1 |
| O-H | NCC=CB([O])O + [H] (hydrogen atom) | 117.9 |
| C-B | [CH]=CCN + O[B]O | 119.1 |
| B-O | NCC=C[B]O + [OH] (hydroxyl radical) | 152.3 |

O=[N+]([O-])c1ccc(C=CB(O)O)cc1:

| bond | radicals formed | bond dissociation enthalpy (kcal/mol) |
| --- | --- | --- |
| C-N | O=[N+][O-] + OB(O)C=Cc1cc[c]cc1 | 73.8 |
| C-H | O=[N+]([O-])c1ccc([C]=CB(O)O)cc1 + [H] (hydrogen atom) | 100.1 |
| C-H | O=[N+]([O-])c1ccc(C=[C]B(O)O)cc1 + [H] (hydrogen atom) | 104.8 |
| C-H | O=[N+]([O-])c1c[c]c(C=CB(O)O)cc1 + [H] (hydrogen atom) | 112.8 |
| O-H | [O]B(O)C=Cc1ccc([N+](=O)[O-])cc1 + [H] (hydrogen atom) | 115.3 |
| C-C | O=[N+]([O-])c1cc[c]cc1 + [CH]=CB(O)O | 115.3 |
| C-H | O=[N+]([O-])c1[c]cc(C=CB(O)O)cc1 + [H] (hydrogen atom) | 115.4 |
| C-B | [CH]=Cc1ccc([N+](=O)[O-])cc1 + O[B]O | 116.4 |
| B-O | O=[N+]([O-])c1ccc(C=C[B]O)cc1 + [OH] (hydroxyl radical) | 147.1 |

OB(O)C=CF:

| bond | radicals formed | bond dissociation enthalpy (kcal/mol) |
| --- | --- | --- |
| C-H | OB(O)[C]=CF + [H] (hydrogen atom) | 111.0 |
| C-H | OB(O)C=[C]F + [H] (hydrogen atom) | 111.7 |
| O-H | [O]B(O)C=CF + [H] (hydrogen atom) | 116.9 |
| C-B | O[B]O + [CH]=CF | 122.8 |
| C-F | [CH]=CB(O)O + [F] (fluorine atom) | 125.0 |
| B-O | [OH] (hydroxyl radical) + O[B]C=CF | 148.7 |

OB(O)C=C[SiH3]:

| bond | radicals formed | bond dissociation enthalpy (kcal/mol) |
| --- | --- | --- |
| Si-H | OB(O)C=C[SiH2] + [H] (hydrogen atom) | 89.6 |
| C-Si | [CH]=CB(O)O + [SiH3] | 93.5 |
| C-H | OB(O)[C]=C[SiH3] + [H] (hydrogen atom) | 99.8 |
| C-H | OB(O)C=[C][SiH3] + [H] (hydrogen atom) | 99.9 |
| C-B | O[B]O + [CH]=C[SiH3] | 111.8 |
| O-H | [O]B(O)C=C[SiH3] + [H] (hydrogen atom) | 114.6 |
| B-O | [OH] (hydroxyl radical) + O[B]C=C[SiH3] | 148.2 |

BrC=Cc1ccncc1:

| bond | radicals formed | bond dissociation enthalpy (kcal/mol) |
| --- | --- | --- |
| C-Br | [Br] (bromine atom) + [CH]=Cc1ccncc1 | 79.7 |
| C-H | BrC=[C]c1ccncc1 + [H] (hydrogen atom) | 103.0 |
| C-H | BrC=Cc1c[c]ncc1 + [H] (hydrogen atom) | 107.5 |
| C-H | Br[C]=Cc1ccncc1 + [H] (hydrogen atom) | 108.2 |
| C-H | BrC=Cc1[c]cncc1 + [H] (hydrogen atom) | 112.5 |
| C-C | [CH]=CBr + [c]1ccncc1 | 114.2 |

C=C(C)C=CBr:

| bond | radicals formed | bond dissociation enthalpy (kcal/mol) |
| --- | --- | --- |
| C-Br | [CH]=CC(=C)C + [Br] (bromine atom) | 80.4 |
| C-H | [CH2]C(=C)C=CBr + [H] (hydrogen atom) | 91.1 |
| C-C | C=[C]C=CBr + [CH3] (methyl radical) | 91.7 |
| C-H | C=C(C)[C]=CBr + [H] (hydrogen atom) | 102.3 |
| C-H | C=C(C)C=[C]Br + [H] (hydrogen atom) | 108.7 |
| C-C | C=[C]C + [CH]=CBr | 112.6 |
| C-H | [CH]=C(C)C=CBr + [H] (hydrogen atom) | 112.9 |